**Conformers, calculated (isolated molecules, atoms numbered as in the SMILES, hydrogens last, ±0.4 kJ/mol)**

C[S@@](=O)CC(=N)[C@H]1CO1

conformer  shape                                                                                  relative energy (kJ/mol)
1          C1-S2-C4-C5 -66°; S2-C4-C5-N6 93°; C4-C5-C7-C8 110°; hydrogen bond N6-H···O9 2.25 Å    0.00
2          C1-S2-C4-C5 180°; S2-C4-C5-N6 -104°; C4-C5-C7-C8 113°; hydrogen bond N6-H···O9 2.26 Å  5.88
3          C1-S2-C4-C5 78°; S2-C4-C5-N6 -95°; C4-C5-C7-C8 115°; hydrogen bond N6-H···O9 2.26 Å    7.28

CC(=O)O[C@@H]1CN1c1ccc(F)cc1

conformer  shape                                                  relative energy (kJ/mol)
1          C1-C2-O4-C5 -177°; C2-O4-C5-C6 158°; C6-N7-C8-C9 -55°  0.00
2          C1-C2-O4-C5 -176°; C2-O4-C5-C6 166°; C6-N7-C8-C9 41°   9.56
3          C1-C2-O4-C5 180°; C2-O4-C5-C6 -94°; C6-N7-C8-C9 -52°   10.28
4          C1-C2-O4-C5 -179°; C2-O4-C5-C6 -93°; C6-N7-C8-C9 45°   17.89

Oc1ccnc2ncccc12

conformer  shape              relative energy (kJ/mol)
1          H12-O1-C2-C3 -1°   0.00
2          H12-O1-C2-C3 180°  7.20

NCC=C=CCc1ccccc1

conformer  shape                                                                        relative energy (kJ/mol)
1          H13-N1-C2-C3 56°; N1-C2-C3-C4 3°; C4-C5-C6-C7 10°; C5-C6-C7-C8 88°           0.00
2          H13-N1-C2-C3 56°; N1-C2-C3-C4 0°; C4-C5-C6-C7 118°; C5-C6-C7-C8 92°          3.05
3          H13-N1-C2-C3 -177°; N1-C2-C3-C4 -123°; C4-C5-C6-C7 -114°; C5-C6-C7-C8 -112°  6.04
4          H13-N1-C2-C3 67°; N1-C2-C3-C4 -121°; C4-C5-C6-C7 117°; C5-C6-C7-C8 101°      6.05
5          H13-N1-C2-C3 176°; N1-C2-C3-C4 124°; C4-C5-C6-C7 -118°; C5-C6-C7-C8 78°      6.60